Reaction enthalpies from bond strengths (calculated, isolated molecules, 298.15 K, bond dissociation enthalpies in kJ/mol, ±2 kJ/mol):

CCS(=O)(=O)NC[N+](=O)[O-] + S (hydrogen sulfide) → O=[N+]([O-])CNS(=O)(=O)CS + C (methane); broken C-C in CCS(=O)(=O)NC[N+](=O)[O-] 391.7, S-H in S (hydrogen sulfide) 380.5; formed C-S in O=[N+]([O-])CNS(=O)(=O)CS 319.4, C-H in C (methane) 438.0; ΔH 772.2 - 757.4 = 14.8 kJ/mol

CN(C)CNS(=O)(=O)CC(F)(F)F + CCl (chloromethane) → C (methane) + CN(C)C(Cl)NS(=O)(=O)CC(F)(F)F; broken H-C in CN(C)CNS(=O)(=O)CC(F)(F)F 388.6, C-Cl in CCl (chloromethane) 349.7; formed H-C in C (methane) 438.0, C-Cl in CN(C)C(Cl)NS(=O)(=O)CC(F)(F)F 334.8; ΔH 738.3 - 772.8 = -34.5 kJ/mol

CN(C)CNS(=O)(=O)CC1CC1 + OO (hydrogen peroxide) → OC1CC1 (hydroxycyclopropane) + CN(C)CNS(=O)(=O)CO; broken C-C in CN(C)CNS(=O)(=O)CC1CC1 421.3, O-O in OO (hydrogen peroxide) 209.5; formed C-O in OC1CC1 (hydroxycyclopropane) 429.6, C-O in CN(C)CNS(=O)(=O)CO 413.6; ΔH 630.8 - 843.2 = -212.4 kJ/mol

CN(C)CNS(=O)(=O)CC=O + F (hydrogen fluoride) → CN(C)CF + NS(=O)(=O)CC=O; broken C-N in CN(C)CNS(=O)(=O)CC=O 352.2, F-H in F (hydrogen fluoride) 570.3; formed C-F in CN(C)CF 464.9, N-H in NS(=O)(=O)CC=O 447.5; ΔH 922.5 - 912.4 = 10.1 kJ/mol

CN(C)CNS(=O)(=O)CS(C)(=O)=O + CCl (chloromethane) → CN(C)CNS(C)(=O)=O + CS(=O)(=O)CCl; broken S-C in CN(C)CNS(=O)(=O)CS(C)(=O)=O 325.8, C-Cl in CCl (chloromethane) 349.7; formed S-C in CN(C)CNS(C)(=O)=O 312.4, C-Cl in CS(=O)(=O)CCl 344.8; ΔH 675.5 - 657.2 = 18.3 kJ/mol

CN(C)CNS(C)(=O)=O + N (ammonia) → CN(C)N + CNS(C)(=O)=O; broken N-C in CN(C)CNS(C)(=O)=O 326.2, N-H in N (ammonia) 448.6; formed N-N in CN(C)N 260.9, C-H in CNS(C)(=O)=O 399.4; ΔH 774.8 - 660.3 = 114.5 kJ/mol